# Enthalpies of isomers (computed, isolated molecules, 298.15 K, machine-learned potential, ±0.011 eV)

## C5H10O3S

isomer	enthalpy above the lowest of these (eV)
CS(=O)(=O)[C@@H]1CC[C@@H]1O	0.000
CS(=O)(=O)[C@@H]1CC[C@H]1O	0.039

## C12H14ClNO2

isomer	enthalpy above the lowest of these (eV)
O=[N+]([O-])c1ccc([C@@H]2CC[C@H](CCl)C2)cc1	0.000
O=[N+]([O-])c1ccc([C@@H]2CC[C@@H](CCl)C2)cc1	0.011

## C12H15NOS

isomer	enthalpy above the lowest of these (eV)
C=C[C@H](C[C@H](C=C)C(N)=O)c1cccs1	0.000
C=C[C@@H](C[C@H](C=C)c1cccs1)C(N)=O	0.003

## C8H12F3NO3

isomer	enthalpy above the lowest of these (eV)
N[C@@H]([C@@H]1COC[C@@H](C(=O)O)C1)C(F)(F)F	0.000
N[C@@H]([C@H]1COC[C@H](C(=O)O)C1)C(F)(F)F	0.001
N[C@@H]([C@H]1COC[C@@H](C(=O)O)C1)C(F)(F)F	0.009
N[C@@H]([C@@H]1COC[C@H](C(=O)O)C1)C(F)(F)F	0.020